**Vibrations, computed (isolated molecules, harmonic)**

**CC(=O)N[C@@H]1CCC[C@](C)(S)[C@H]1CNCN, C11H23N3OS**

Harmonic vibrations (cm^-1): 44, 56, 58, 72, 86, 98, 112, 133, 173, 204, 222, 241, 262, 263, 282, 294, 319, 342, 359, 371, 397, 410, 430, 451, 497, 522, 527, 552, 588, 663, 681, 719, 814, 826, 833, 854, 882, 887, 890, 917, 930, 951, 978, 990, 1006, 1011, 1054, 1060, 1074, 1077, 1116, 1133, 1138, 1149, 1175, 1183, 1201, 1224, 1240, 1266, 1288, 1307, 1321, 1331, 1342, 1355, 1373, 1381, 1382, 1388, 1403, 1404, 1411, 1418, 1430, 1472, 1481, 1484, 1493, 1494, 1496, 1501, 1506, 1509, 1513, 1562, 1678, 1736, 2702, 2992, 3001, 3015, 3016, 3027, 3039, 3043, 3046, 3054, 3071, 3079, 3085, 3088, 3110, 3116, 3124, 3135, 3150, 3496, 3512, 3531, 3590
Zero-point energy: 9.408 eV
Entropy at 298.15 K (vibrations below 60 cm^-1 counted as 60): 569.2 J/(mol K)
Rotational constants (GHz): 0.566, 0.375, 0.260

**CC(=O)N[C@@H]1CCC[C@H](C)CC1, C10H19NO**

Harmonic vibrations (cm^-1): 45, 56, 62, 88, 111, 174, 220, 245, 255, 304, 318, 354, 376, 391, 396, 437, 478, 518, 560, 635, 660, 742, 807, 850, 854, 922, 939, 956, 974, 990, 1007, 1016, 1052, 1059, 1081, 1096, 1112, 1129, 1167, 1190, 1221, 1239, 1247, 1272, 1276, 1319, 1338, 1344, 1356, 1377, 1381, 1394, 1403, 1405, 1406, 1414, 1420, 1479, 1486, 1489, 1493, 1495, 1502, 1504, 1507, 1513, 1545, 1739, 2994, 3008, 3015, 3023, 3026, 3028, 3033, 3049, 3056, 3062, 3066, 3071, 3076, 3095, 3097, 3108, 3137, 3152, 3649
Zero-point energy: 7.683 eV
Entropy at 298.15 K (vibrations below 60 cm^-1 counted as 60): 474.6 J/(mol K)
Rotational constants (GHz): 1.882, 0.470, 0.418

**CC(=O)N[C@@H]1CCC[C@@H](/C=N\c2cccc(CCO)n2)C1, C16H23N3O2**

Harmonic vibrations (cm^-1): 30, 47, 66, 72, 87, 102, 113, 125, 138, 143, 159, 185, 212, 221, 249, 262, 303, 327, 350, 365, 403, 410, 431, 459, 484, 510, 524, 531, 538, 559, 610, 634, 654, 672, 679, 700, 756, 761, 792, 820, 826, 830, 870, 882, 894, 915, 926, 963, 967, 986, 1006, 1007, 1034, 1050, 1052, 1060, 1065, 1075, 1081, 1093, 1111, 1113, 1117, 1167, 1169, 1186, 1198, 1221, 1233, 1260, 1268, 1276, 1295, 1304, 1325, 1334, 1336, 1343, 1359, 1372, 1380, 1384, 1397, 1402, 1406, 1431, 1431, 1456, 1467, 1476, 1483, 1484, 1486, 1492, 1494, 1497, 1501, 1510, 1524, 1614, 1636, 1705, 1721, 3007, 3010, 3015, 3022, 3036, 3044, 3053, 3059, 3074, 3080, 3081, 3083, 3085, 3090, 3097, 3105, 3128, 3171, 3189, 3205, 3220, 3601, 3679
Zero-point energy: 10.325 eV
Entropy at 298.15 K (vibrations below 60 cm^-1 counted as 60): 601.6 J/(mol K)
Rotational constants (GHz): 0.355, 0.285, 0.178